Reaction enthalpies from bond strengths, computed (gas phase, 298.15 K, bond dissociation enthalpies in kJ/mol, ±2 kJ/mol)

CS(=O)CC(O)C#N + [H][H] (hydrogen) -> CS(C)=O (dimethyl sulfoxide) + N#CCO: ΔH -21.3 kJ/mol
  broken: C-C in CS(=O)CC(O)C#N 330.4, H-H in [H][H] (hydrogen) 435.4
  formed: C-H in CS(C)=O (dimethyl sulfoxide) 424.5, C-H in N#CCO 362.6

CSC(O)(C#N)C[N+](=O)[O-] + O (water) -> N#CC(O)(O)C[N+](=O)[O-] + CS (methanethiol): ΔH 16.1 kJ/mol
  broken: C-S in CSC(O)(C#N)C[N+](=O)[O-] 246.9, O-H in O (water) 496.4
  formed: C-O in N#CC(O)(O)C[N+](=O)[O-] 366.9, S-H in CS (methanethiol) 360.3